Conformers (computed, isolated molecules, atoms numbered as in the SMILES, hydrogens last, ±0.004 eV)

**CCC(=O)Nc1cc2c(C)cc(C/C=N\O)cc2nn1**

| conformer | shape | energy above the lowest (eV) |
| --- | --- | --- |
| 1 | C1-C2-C3-O4 0°; C2-C3-N5-C6 -179°; C3-N5-C6-C7 -2°; C11-C12-C13-C14 -63°; C12-C13-C14-N15 101° | 0.000 |
| 2 | C1-C2-C3-O4 1°; C2-C3-N5-C6 -179°; C3-N5-C6-C7 1°; C11-C12-C13-C14 102°; C12-C13-C14-N15 97° | 0.053 |

**C#CO[C@@]1(F)C[C@@]1(O)CNCC**

| conformer | shape | energy above the lowest (eV) |
| --- | --- | --- |
| 1 | C2-O3-C4-F5 72°; C6-C7-O8-H16 -177°; C6-C7-C9-N10 166°; C7-C9-N10-C11 168°; C9-N10-C11-C12 178°; hydrogen bond O8-H···N10 2.19 Å | 0.000 |
| 2 | C2-O3-C4-F5 72°; C6-C7-O8-H16 -176°; C6-C7-C9-N10 166°; C7-C9-N10-C11 162°; C9-N10-C11-C12 62°; hydrogen bond O8-H···N10 2.18 Å | 0.025 |
| 3 | C2-O3-C4-F5 73°; C6-C7-O8-H16 -175°; C6-C7-C9-N10 165°; C7-C9-N10-C11 163°; C9-N10-C11-C12 -79°; hydrogen bond O8-H···N10 2.20 Å | 0.038 |
| 4 | C2-O3-C4-F5 -82°; C6-C7-O8-H16 -172°; C6-C7-C9-N10 160°; C7-C9-N10-C11 164°; C9-N10-C11-C12 62°; hydrogen bond O8-H···N10 2.26 Å | 0.070 |
| 5 | C2-O3-C4-F5 -82°; C6-C7-O8-H16 115°; C6-C7-C9-N10 -99°; C7-C9-N10-C11 82°; C9-N10-C11-C12 176°; hydrogen bond O8-H···N10 2.12 Å | 0.095 |